**Calculated bonds broken and formed (isolated molecules, 298.15 K, bond dissociation enthalpies in kJ/mol, ±2 kJ/mol)**

CC(=O)Nc1ncccc1Cl + hydrogen bromide, Br → CC(=O)Nc1ncc(Br)cc1Cl + hydrogen, [H][H]
Broken: C-H in CC(=O)Nc1ncccc1Cl 479.7, Br-H in hydrogen bromide, Br 364.7
Formed: C-Br in CC(=O)Nc1ncc(Br)cc1Cl 343.5, H-H in hydrogen, [H][H] 435.4
ΔH = 844.4 - 778.9 = 65.5 kJ/mol

CC(=O)Nc1ncccc1O + water, O → CC(=O)NO + 3-hydroxypyridine, Oc1cccnc1
Broken: N-C in CC(=O)Nc1ncccc1O 470.8, O-H in water, O 496.4
Formed: N-O in CC(=O)NO 294.1, C-H in 3-hydroxypyridine, Oc1cccnc1 443.5
ΔH = 967.2 - 737.6 = 229.6 kJ/mol